## Computed electron affinities of radicals (isolated molecules, 298.15 K, from a machine-learned potential, ±1.9 kJ/mol)

radical: anion; electron affinity (kJ/mol)
CC(C)([NH])O: CC(C)([NH-])O; 137
COC(=O)[C]1COO1: COC(=O)[C-]1COO1; 146
CC1[N]COCC1C=O: CC1[N-]COCC1C=O; 170
CC(C)(N)[O]: CC(C)(N)[O-]; 197
CC1NCOC[C]1C=O: CC1NCOC[C-]1C=O; 199